**Tautomers (computed, isolated molecules, 298.15 K, machine-learned potential, ±0.018 eV)**

{"tautomer_a": "CCC=CC(=O)CCC", "tautomer_b": "CC=CCC(O)=CCC", "delta_h_a_to_b_ev": 0.492, "delta_g_a_to_b_ev": 0.501, "b_at_equilibrium": "<1"}
{"tautomer_a": "CCC=CC(=O)CCC", "tautomer_b": "CC=CC=C(O)CCC", "delta_h_a_to_b_ev": 0.352, "delta_g_a_to_b_ev": 0.368, "b_at_equilibrium": "<1"}
{"tautomer_a": "CCC=CC(=O)CCC", "tautomer_b": "CCC=CC(O)=CCC", "delta_h_a_to_b_ev": 0.412, "delta_g_a_to_b_ev": 0.426, "b_at_equilibrium": "<1"}
{"tautomer_a": "CCC=CC(=O)CCC", "tautomer_b": "CC=CCC(=O)CCC", "delta_h_a_to_b_ev": 0.050, "delta_g_a_to_b_ev": 0.062, "b_at_equilibrium": 8}
{"tautomer_a": "N#CCCC(=O)CCO", "tautomer_b": "N#CCCC(O)=CCO", "delta_h_a_to_b_ev": 0.387, "delta_g_a_to_b_ev": 0.416, "b_at_equilibrium": "<1"}
{"tautomer_a": "N#CCCC(=O)CCO", "tautomer_b": "N#CCC=C(O)CCO", "delta_h_a_to_b_ev": 0.427, "delta_g_a_to_b_ev": 0.446, "b_at_equilibrium": "<1"}